**Bond strengths, computed (isolated molecules, 298.15 K, some bonds left out, machine-learned potential, ±0.5 kcal/mol)**

COc1ccc2cc(C(F)(F)F)oc2c1:

{"bond": "C-O", "radicals_formed": "methyl radical ([CH3]) + [O]c1ccc2cc(C(F)(F)F)oc2c1", "bond_dissociation_enthalpy_kcal_per_mol": 63.9}
{"bond": "C-H", "radicals_formed": "[CH2]Oc1ccc2cc(C(F)(F)F)oc2c1 + hydrogen atom ([H])", "bond_dissociation_enthalpy_kcal_per_mol": 98.1}
{"bond": "C-O", "radicals_formed": "methoxy radical (C[O]) + FC(F)(F)c1cc2cc[c]cc2o1", "bond_dissociation_enthalpy_kcal_per_mol": 102.4}
{"bond": "C-H", "radicals_formed": "COc1c[c]c2cc(C(F)(F)F)oc2c1 + hydrogen atom ([H])", "bond_dissociation_enthalpy_kcal_per_mol": 113.8}
{"bond": "C-H", "radicals_formed": "COc1[c]cc2cc(C(F)(F)F)oc2c1 + hydrogen atom ([H])", "bond_dissociation_enthalpy_kcal_per_mol": 114.0}
{"bond": "C-C", "radicals_formed": "COc1ccc2c[c]oc2c1 + F[C](F)F", "bond_dissociation_enthalpy_kcal_per_mol": 115.5}
{"bond": "C-H", "radicals_formed": "COc1[c]c2oc(C(F)(F)F)cc2cc1 + hydrogen atom ([H])", "bond_dissociation_enthalpy_kcal_per_mol": 115.7}
{"bond": "C-F", "radicals_formed": "COc1ccc2cc([C](F)F)oc2c1 + fluorine atom ([F])", "bond_dissociation_enthalpy_kcal_per_mol": 117.2}
{"bond": "C-H", "radicals_formed": "COc1ccc2[c]c(C(F)(F)F)oc2c1 + hydrogen atom ([H])", "bond_dissociation_enthalpy_kcal_per_mol": 121.1}

CC(C)(C)C(Br)CO:

{"bond": "C-Br", "radicals_formed": "CC(C)(C)[CH]CO + bromine atom ([Br])", "bond_dissociation_enthalpy_kcal_per_mol": 72.7}
{"bond": "C-C", "radicals_formed": "methyl radical ([CH3]) + C[C](C)C(Br)CO", "bond_dissociation_enthalpy_kcal_per_mol": 81.5}
{"bond": "C-C", "radicals_formed": "CC(C)(C)[CH]Br + [CH2]O", "bond_dissociation_enthalpy_kcal_per_mol": 85.7}
{"bond": "C-C", "radicals_formed": "tert-butyl radical (C[C](C)C) + OC[CH]Br", "bond_dissociation_enthalpy_kcal_per_mol": 86.6}
{"bond": "C-H", "radicals_formed": "CC(C)(C)C(Br)[CH]O + hydrogen atom ([H])", "bond_dissociation_enthalpy_kcal_per_mol": 91.5}
{"bond": "C-O", "radicals_formed": "[CH2]C(Br)C(C)(C)C + hydroxyl radical ([OH])", "bond_dissociation_enthalpy_kcal_per_mol": 92.3}
{"bond": "C-H", "radicals_formed": "CC(C)(C)[C](Br)CO + hydrogen atom ([H])", "bond_dissociation_enthalpy_kcal_per_mol": 97.8}
{"bond": "C-H", "radicals_formed": "[CH2]C(C)(C)C(Br)CO + hydrogen atom ([H])", "bond_dissociation_enthalpy_kcal_per_mol": 101.7}
{"bond": "O-H", "radicals_formed": "CC(C)(C)C(Br)C[O] + hydrogen atom ([H])", "bond_dissociation_enthalpy_kcal_per_mol": 106.7}

NC(=O)c1cocc1C(F)(F)F:

{"bond": "C-N", "radicals_formed": "amino radical ([NH2]) + O=[C]c1cocc1C(F)(F)F", "bond_dissociation_enthalpy_kcal_per_mol": 99.7}
{"bond": "C-C", "radicals_formed": "N[C]=O + FC(F)(F)c1[c]coc1", "bond_dissociation_enthalpy_kcal_per_mol": 108.1}
{"bond": "N-H", "radicals_formed": "[NH]C(=O)c1cocc1C(F)(F)F + hydrogen atom ([H])", "bond_dissociation_enthalpy_kcal_per_mol": 112.1}
{"bond": "C-C", "radicals_formed": "NC(=O)c1[c]coc1 + F[C](F)F", "bond_dissociation_enthalpy_kcal_per_mol": 115.6}
{"bond": "C-H", "radicals_formed": "NC(=O)c1co[c]c1C(F)(F)F + hydrogen atom ([H])", "bond_dissociation_enthalpy_kcal_per_mol": 121.4}
{"bond": "C-F", "radicals_formed": "NC(=O)c1cocc1[C](F)F + fluorine atom ([F])", "bond_dissociation_enthalpy_kcal_per_mol": 121.5}

OCC=CCC(F)(F)F:

{"bond": "C-O", "radicals_formed": "hydroxyl radical ([OH]) + [CH2]C=CCC(F)(F)F", "bond_dissociation_enthalpy_kcal_per_mol": 79.4}
{"bond": "C-H", "radicals_formed": "O[CH]C=CCC(F)(F)F + hydrogen atom ([H])", "bond_dissociation_enthalpy_kcal_per_mol": 80.1}
{"bond": "C-C", "radicals_formed": "[CH2]C=CCO + F[C](F)F", "bond_dissociation_enthalpy_kcal_per_mol": 86.4}
{"bond": "C-H", "radicals_formed": "OCC=C[CH]C(F)(F)F + hydrogen atom ([H])", "bond_dissociation_enthalpy_kcal_per_mol": 89.3}
{"bond": "C-C", "radicals_formed": "[CH2]O + [CH]=CCC(F)(F)F", "bond_dissociation_enthalpy_kcal_per_mol": 98.3}
{"bond": "C-C", "radicals_formed": "[CH]=CCO + [CH2]C(F)(F)F", "bond_dissociation_enthalpy_kcal_per_mol": 104.1}
{"bond": "O-H", "radicals_formed": "[O]CC=CCC(F)(F)F + hydrogen atom ([H])", "bond_dissociation_enthalpy_kcal_per_mol": 105.9}
{"bond": "C-H", "radicals_formed": "OC[C]=CCC(F)(F)F + hydrogen atom ([H])", "bond_dissociation_enthalpy_kcal_per_mol": 109.7}
{"bond": "C-H", "radicals_formed": "OCC=[C]CC(F)(F)F + hydrogen atom ([H])", "bond_dissociation_enthalpy_kcal_per_mol": 109.9}
{"bond": "C-F", "radicals_formed": "OCC=CC[C](F)F + fluorine atom ([F])", "bond_dissociation_enthalpy_kcal_per_mol": 127.8}

O=C=C(CO)c1ccncc1:

{"bond": "C-O", "radicals_formed": "[CH2]C(=C=O)c1ccncc1 + hydroxyl radical ([OH])", "bond_dissociation_enthalpy_kcal_per_mol": 85.1}
{"bond": "C-C", "radicals_formed": "O=C=[C]c1ccncc1 + [CH2]O", "bond_dissociation_enthalpy_kcal_per_mol": 85.5}
{"bond": "C-H", "radicals_formed": "O=C=C([CH]O)c1ccncc1 + hydrogen atom ([H])", "bond_dissociation_enthalpy_kcal_per_mol": 90.3}
{"bond": "C-C", "radicals_formed": "O=C=[C]CO + [c]1ccncc1", "bond_dissociation_enthalpy_kcal_per_mol": 106.2}
{"bond": "O-H", "radicals_formed": "[O]CC(=C=O)c1ccncc1 + hydrogen atom ([H])", "bond_dissociation_enthalpy_kcal_per_mol": 106.7}
{"bond": "C-H", "radicals_formed": "O=C=C(CO)c1c[c]ncc1 + hydrogen atom ([H])", "bond_dissociation_enthalpy_kcal_per_mol": 107.3}
{"bond": "C-H", "radicals_formed": "O=C=C(CO)c1[c]cncc1 + hydrogen atom ([H])", "bond_dissociation_enthalpy_kcal_per_mol": 113.0}

CC1CCOCSC1:

{"bond": "C-C", "radicals_formed": "methyl radical ([CH3]) + [CH]1CCOCSC1", "bond_dissociation_enthalpy_kcal_per_mol": 87.1}
{"bond": "C-H", "radicals_formed": "CC1CCO[CH]SC1 + hydrogen atom ([H])", "bond_dissociation_enthalpy_kcal_per_mol": 89.4}
{"bond": "C-H", "radicals_formed": "CC1[CH]SCOCC1 + hydrogen atom ([H])", "bond_dissociation_enthalpy_kcal_per_mol": 92.4}
{"bond": "C-H", "radicals_formed": "CC1C[CH]OCSC1 + hydrogen atom ([H])", "bond_dissociation_enthalpy_kcal_per_mol": 93.7}
{"bond": "C-H", "radicals_formed": "C[C]1CCOCSC1 + hydrogen atom ([H])", "bond_dissociation_enthalpy_kcal_per_mol": 94.2}
{"bond": "C-H", "radicals_formed": "CC1[CH]COCSC1 + hydrogen atom ([H])", "bond_dissociation_enthalpy_kcal_per_mol": 98.0}
{"bond": "C-H", "radicals_formed": "[CH2]C1CCOCSC1 + hydrogen atom ([H])", "bond_dissociation_enthalpy_kcal_per_mol": 101.9}

CCOc1cnc(O)c(F)c1N:

{"bond": "C-O", "radicals_formed": "ethyl radical ([CH2]C) + Nc1c([O])cnc(O)c1F", "bond_dissociation_enthalpy_kcal_per_mol": 58.7}
{"bond": "C-C", "radicals_formed": "methyl radical ([CH3]) + [CH2]Oc1cnc(O)c(F)c1N", "bond_dissociation_enthalpy_kcal_per_mol": 89.4}
{"bond": "O-H", "radicals_formed": "CCOc1cnc([O])c(F)c1N + hydrogen atom ([H])", "bond_dissociation_enthalpy_kcal_per_mol": 90.9}
{"bond": "N-H", "radicals_formed": "CCOc1cnc(O)c(F)c1[NH] + hydrogen atom ([H])", "bond_dissociation_enthalpy_kcal_per_mol": 96.1}
{"bond": "C-H", "radicals_formed": "C[CH]Oc1cnc(O)c(F)c1N + hydrogen atom ([H])", "bond_dissociation_enthalpy_kcal_per_mol": 96.6}
{"bond": "C-O", "radicals_formed": "CC[O] + Nc1[c]cnc(O)c1F", "bond_dissociation_enthalpy_kcal_per_mol": 102.7}
{"bond": "C-H", "radicals_formed": "[CH2]COc1cnc(O)c(F)c1N + hydrogen atom ([H])", "bond_dissociation_enthalpy_kcal_per_mol": 103.0}
{"bond": "C-H", "radicals_formed": "CCOc1[c]nc(O)c(F)c1N + hydrogen atom ([H])", "bond_dissociation_enthalpy_kcal_per_mol": 108.5}
{"bond": "C-N", "radicals_formed": "CCOc1[c]c(F)c(O)nc1 + amino radical ([NH2])", "bond_dissociation_enthalpy_kcal_per_mol": 110.1}
{"bond": "C-O", "radicals_formed": "CCOc1cn[c]c(F)c1N + hydroxyl radical ([OH])", "bond_dissociation_enthalpy_kcal_per_mol": 112.2}
{"bond": "C-F", "radicals_formed": "CCOc1cnc(O)[c]c1N + fluorine atom ([F])", "bond_dissociation_enthalpy_kcal_per_mol": 124.2}

(4-nitrophenyl)oxirane (O=[N+]([O-])c1ccc(C2CO2)cc1):

{"bond": "C-N", "radicals_formed": "O=[N+][O-] + [c]1ccc(C2CO2)cc1", "bond_dissociation_enthalpy_kcal_per_mol": 73.8}
{"bond": "C-H", "radicals_formed": "O=[N+]([O-])c1ccc([C]2CO2)cc1 + hydrogen atom ([H])", "bond_dissociation_enthalpy_kcal_per_mol": 95.1}
{"bond": "C-H", "radicals_formed": "O=[N+]([O-])c1ccc(C2[CH]O2)cc1 + hydrogen atom ([H])", "bond_dissociation_enthalpy_kcal_per_mol": 104.0}
{"bond": "C-C", "radicals_formed": "O=[N+]([O-])c1cc[c]cc1 + [CH]1CO1", "bond_dissociation_enthalpy_kcal_per_mol": 110.3}
{"bond": "C-H", "radicals_formed": "O=[N+]([O-])c1c[c]c(C2CO2)cc1 + hydrogen atom ([H])", "bond_dissociation_enthalpy_kcal_per_mol": 114.7}
{"bond": "C-H", "radicals_formed": "O=[N+]([O-])c1[c]cc(C2CO2)cc1 + hydrogen atom ([H])", "bond_dissociation_enthalpy_kcal_per_mol": 115.5}